A relaxed molecule, calculated positions (Å). Atoms in the order of the SMILES, hydrogens last

CC/C=C\[C@@H]1C[C@@H]1C#N

Bonds of each atom but hydrogen, with their lengths:
C1: C2 1.528, H10 1.089, H11 1.090, H12 1.088
C2: C1 1.528, C3 1.495, H13 1.090, H14 1.093
C3: C2 1.495, C4 1.336, H15 1.085
C4: C3 1.336, C5 1.474, H16 1.084
C5: C4 1.474, C6 1.501, C7 1.526, H17 1.080
C6: C5 1.501, C7 1.508, H18 1.078, H19 1.079
C7: C5 1.526, C6 1.508, C8 1.438, H20 1.079
C8: C7 1.438, N9 1.157
N9: C8 1.157

Double bond: C3=C4
Triple bond: C8#N9

Angles: C1–C2–C3 111°, C2–C3–C4 128°, C3–C4–C5 126°, C4–C5–C6 119°, C4–C5–C7 119°, C6–C5–C7 60°, C5–C6–C7 61°, C5–C7–C6 59°, C5–C7–C8 119°, C6–C7–C8 119°, C7–C8–N9 179°

atom x y z
C1 -0.476 2.842 -1.024
C2 0.467 1.655 -1.214
C3 -0.290 0.374 -1.364
C4 -0.249 -0.697 -0.566
C5 0.591 -0.857 0.635
C6 1.081 -2.224 1.014
C7 0.017 -1.568 1.857
C8 -1.326 -2.078 1.800
N9 -2.405 -2.490 1.739
H10 -1.065 2.724 -0.116
H11 -1.170 2.918 -1.861
H12 0.076 3.777 -0.958
H13 1.165 1.603 -0.378
H14 1.069 1.818 -2.111
H15 -0.969 0.332 -2.209
H16 -0.889 -1.540 -0.802
H17 1.244 -0.035 0.887
H18 2.061 -2.321 1.452
H19 0.763 -3.045 0.391
H20 0.307 -1.187 2.824